Reaction enthalpies from bond strengths (calculated, gas phase, 298.15 K, bond dissociation enthalpies in kcal/mol, machine-learned potential, ±0.5 kcal/mol)

CCc1cncc(C(C)=O)c1 + water, O → methanol, CO + CC(=O)c1cncc(C)c1
Broken: C-C in CCc1cncc(C(C)=O)c1 78.4, O-H in water, O 118.6
Formed: C-O in methanol, CO 91.8, C-H in CC(=O)c1cncc(C)c1 90.4
ΔH = 197.0 - 182.2 = 14.8 kcal/mol

CCc1cncc(C=O)c1 + methane, C → CCc1cncc(C)c1 + formaldehyde, C=O
Broken: C-C in CCc1cncc(C=O)c1 98.7, C-H in methane, C 104.7
Formed: C-C in CCc1cncc(C)c1 103.6, C-H in formaldehyde, C=O 88.1
ΔH = 203.4 - 191.7 = 11.7 kcal/mol

CCc1cncc(CN)c1 + methane, C → methylamine, CN + CCc1cncc(C)c1
Broken: N-C in CCc1cncc(CN)c1 73.5, C-H in methane, C 104.7
Formed: N-C in methylamine, CN 84.2, C-H in CCc1cncc(C)c1 89.8
ΔH = 178.2 - 174.0 = 4.2 kcal/mol